Reaction enthalpies from bond strengths (calculated, isolated molecules, 298.15 K, bond dissociation enthalpies in kcal/mol, ±0.6 kcal/mol)

COCNc1cccc(C=O)c1 + hydrogen chloride (Cl) → COCCl + Nc1cccc(C=O)c1
Broken: C-N in COCNc1cccc(C=O)c1 75.5, Cl-H in hydrogen chloride (Cl) 103.0
Formed: C-Cl in COCCl 83.4, N-H in Nc1cccc(C=O)c1 92.2
ΔH = 178.5 - 175.6 = 2.9 kcal/mol

COCNc1cccc(CN)c1 + ammonia (N) → hydrazine (NN) + COCNc1cccc(C)c1
Broken: N-C in COCNc1cccc(CN)c1 73.3, N-H in ammonia (N) 107.2
Formed: N-N in hydrazine (NN) 65.4, C-H in COCNc1cccc(C)c1 89.5
ΔH = 180.5 - 154.9 = 25.6 kcal/mol

COCNc1cccc(N)c1 + chloromethane (CCl) → methane (C) + COCNc1cc(N)ccc1Cl
Broken: H-C in COCNc1cccc(N)c1 114.1, C-Cl in chloromethane (CCl) 83.6
Formed: H-C in methane (C) 104.7, C-Cl in COCNc1cc(N)ccc1Cl 99.4
ΔH = 197.7 - 204.1 = -6.4 kcal/mol

COc1cccc(NCC#N)c1 + ammonia (N) → N#CCNN + anisole (COc1ccccc1)
Broken: N-C in COc1cccc(NCC#N)c1 101.5, N-H in ammonia (N) 107.2
Formed: N-N in N#CCNN 67.2, C-H in anisole (COc1ccccc1) 112.4
ΔH = 208.7 - 179.6 = 29.1 kcal/mol